Reaction thermochemistry, calculated (isolated molecules, 298.15 K, ±3 kJ/mol)

reaction: reaction enthalpy (kJ/mol)
COC(=O)CN(C)C(C)=O + chlorine, ClCl = COC(=O)C(Cl)N(C)C(C)=O + hydrogen chloride, Cl: -110
C=CC=CC(=O)[N+](=O)[O-] + hydrogen bromide, Br = O=C(C=CCCBr)[N+](=O)[O-]: -49
COC(=O)N1CCN(Br)CC1 + water, O = methanol, CO + O=C(O)N1CCN(Br)CC1: 17
C#CCC(N)[SiH3] + chlorine, ClCl = C#CCC(N)([SiH3])Cl + hydrogen chloride, Cl: -147
O=CC(CC1CO1)[N+](=O)[O-] + water, O = O=CC(CC(O)CO)[N+](=O)[O-]: -94
O=C(CO)OCO = O=CC(=O)OCO + hydrogen, [H][H]: 111